Computed isomers (gas phase, 298.15 K):

C5H13NO3S (±0.009 eV)

{"isomer": "C[S@](=O)[C@@H](O)[C@@H](O)CCN", "enthalpy_above_the_lowest_of_these_ev": 0.000}
{"isomer": "C[S@](=O)[C@H](O)[C@@H](O)CCN", "enthalpy_above_the_lowest_of_these_ev": 0.026}
{"isomer": "C[S@](=O)[C@@H](O)[C@H](O)CCN", "enthalpy_above_the_lowest_of_these_ev": 0.079}
{"isomer": "C[S@](=O)[C@H](O)[C@H](O)CCN", "enthalpy_above_the_lowest_of_these_ev": 0.079}

C7H6F2N4S (±0.03 eV)

{"isomer": "FC(F)c1nc(Cn2cccn2)ns1", "enthalpy_above_the_lowest_of_these_ev": 0.000}
{"isomer": "CSC(F)(F)c1cc2n[nH]nc2cn1", "enthalpy_above_the_lowest_of_these_ev": 0.323}